Bond lengths and angles (calculated, gas phase, atoms numbered as in the SMILES, hydrogens last)

**CCCS(=O)(=O)C[C@H]([C@H]1CCCS1)N1CCC[C@H](S(N)(=O)=O)C1**

{"bond": "C1-C2", "length_angstrom": 1.524}
{"bond": "C2-C3", "length_angstrom": 1.520}
{"bond": "C3-S4", "length_angstrom": 1.766}
{"bond": "S4=O5", "length_angstrom": 1.437}
{"bond": "S4=O6", "length_angstrom": 1.444}
{"bond": "S4-C7", "length_angstrom": 1.789}
{"bond": "C7-C8", "length_angstrom": 1.528}
{"bond": "C8-C9", "length_angstrom": 1.540}
{"bond": "C9-C10", "length_angstrom": 1.530}
{"bond": "C10-C11", "length_angstrom": 1.521}
{"bond": "C11-C12", "length_angstrom": 1.520}
{"bond": "C12-S13", "length_angstrom": 1.823}
{"bond": "C8-N14", "length_angstrom": 1.465}
{"bond": "N14-C15", "length_angstrom": 1.459}
{"bond": "C15-C16", "length_angstrom": 1.523}
{"bond": "C16-C17", "length_angstrom": 1.527}
{"bond": "C17-C18", "length_angstrom": 1.531}
{"bond": "C18-S19", "length_angstrom": 1.795}
{"bond": "S19-N20", "length_angstrom": 1.631}
{"bond": "S19=O21", "length_angstrom": 1.434}
{"bond": "S19=O22", "length_angstrom": 1.431}
{"bond": "C18-C23", "length_angstrom": 1.523}
{"bond": "S13-C9", "length_angstrom": 1.836}
{"bond": "C23-N14", "length_angstrom": 1.457}
{"bond": "C1-H24", "length_angstrom": 1.088}
{"bond": "C1-H25", "length_angstrom": 1.090}
{"bond": "C1-H26", "length_angstrom": 1.089}
{"bond": "C2-H27", "length_angstrom": 1.089}
{"bond": "C2-H28", "length_angstrom": 1.092}
{"bond": "C3-H29", "length_angstrom": 1.092}
{"bond": "C3-H30", "length_angstrom": 1.088}
{"bond": "C7-H31", "length_angstrom": 1.089}
{"bond": "C7-H32", "length_angstrom": 1.091}
{"bond": "C8-H33", "length_angstrom": 1.092}
{"bond": "C9-H34", "length_angstrom": 1.092}
{"bond": "C10-H35", "length_angstrom": 1.094}
{"bond": "C10-H36", "length_angstrom": 1.090}
{"bond": "C11-H37", "length_angstrom": 1.091}
{"bond": "C11-H38", "length_angstrom": 1.090}
{"bond": "C12-H39", "length_angstrom": 1.087}
{"bond": "C12-H40", "length_angstrom": 1.088}
{"bond": "C15-H41", "length_angstrom": 1.102}
{"bond": "C15-H42", "length_angstrom": 1.092}
{"bond": "C16-H43", "length_angstrom": 1.088}
{"bond": "C16-H44", "length_angstrom": 1.091}
{"bond": "C17-H45", "length_angstrom": 1.090}
{"bond": "C17-H46", "length_angstrom": 1.093}
{"bond": "C18-H47", "length_angstrom": 1.091}
{"bond": "N20-H48", "length_angstrom": 1.009}
{"bond": "N20-H49", "length_angstrom": 1.018}
{"bond": "C23-H50", "length_angstrom": 1.087}
{"bond": "C23-H51", "length_angstrom": 1.099}

{"angle": "C1-C2-C3", "value_degrees": 110.3}
{"angle": "C2-C3-S4", "value_degrees": 114.2}
{"angle": "C3-S4-O5", "value_degrees": 108.6}
{"angle": "C3-S4-O6", "value_degrees": 108.4}
{"angle": "C3-S4-C7", "value_degrees": 106.1}
{"angle": "O5-S4-O6", "value_degrees": 118.6}
{"angle": "O5-S4-C7", "value_degrees": 106.3}
{"angle": "O6-S4-C7", "value_degrees": 108.3}
{"angle": "S4-C7-C8", "value_degrees": 114.9}
{"angle": "C7-C8-C9", "value_degrees": 108.2}
{"angle": "C7-C8-N14", "value_degrees": 109.9}
{"angle": "C9-C8-N14", "value_degrees": 116.5}
{"angle": "C8-C9-C10", "value_degrees": 113.7}
{"angle": "C8-C9-S13", "value_degrees": 112.6}

**CCCS(=O)(=O)C[C@H]([C@@H]1CCCS1)N1CCC[C@H](S(N)(=O)=O)C1**

{"bond": "C1-C2", "length_angstrom": 1.522}
{"bond": "C2-C3", "length_angstrom": 1.523}
{"bond": "C3-S4", "length_angstrom": 1.776}
{"bond": "S4=O5", "length_angstrom": 1.438}
{"bond": "S4=O6", "length_angstrom": 1.440}
{"bond": "S4-C7", "length_angstrom": 1.778}
{"bond": "C7-C8", "length_angstrom": 1.537}
{"bond": "C8-C9", "length_angstrom": 1.546}
{"bond": "C9-C10", "length_angstrom": 1.529}
{"bond": "C10-C11", "length_angstrom": 1.523}
{"bond": "C11-C12", "length_angstrom": 1.521}
{"bond": "C12-S13", "length_angstrom": 1.825}
{"bond": "C8-N14", "length_angstrom": 1.457}
{"bond": "N14-C15", "length_angstrom": 1.458}
{"bond": "C15-C16", "length_angstrom": 1.521}
{"bond": "C16-C17", "length_angstrom": 1.525}
{"bond": "C17-C18", "length_angstrom": 1.522}
{"bond": "C18-S19", "length_angstrom": 1.777}
{"bond": "S19-N20", "length_angstrom": 1.644}
{"bond": "S19=O21", "length_angstrom": 1.430}
{"bond": "S19=O22", "length_angstrom": 1.430}
{"bond": "C18-C23", "length_angstrom": 1.524}
{"bond": "S13-C9", "length_angstrom": 1.832}
{"bond": "C23-N14", "length_angstrom": 1.459}
{"bond": "C1-H24", "length_angstrom": 1.090}
{"bond": "C1-H25", "length_angstrom": 1.088}
{"bond": "C1-H26", "length_angstrom": 1.090}
{"bond": "C2-H27", "length_angstrom": 1.090}
{"bond": "C2-H28", "length_angstrom": 1.090}
{"bond": "C3-H29", "length_angstrom": 1.091}
{"bond": "C3-H30", "length_angstrom": 1.090}
{"bond": "C7-H31", "length_angstrom": 1.090}
{"bond": "C7-H32", "length_angstrom": 1.091}
{"bond": "C8-H33", "length_angstrom": 1.092}
{"bond": "C9-H34", "length_angstrom": 1.091}
{"bond": "C10-H35", "length_angstrom": 1.091}
{"bond": "C10-H36", "length_angstrom": 1.088}
{"bond": "C11-H37", "length_angstrom": 1.090}
{"bond": "C11-H38", "length_angstrom": 1.091}
{"bond": "C12-H39", "length_angstrom": 1.087}
{"bond": "C12-H40", "length_angstrom": 1.089}
{"bond": "C15-H41", "length_angstrom": 1.100}
{"bond": "C15-H42", "length_angstrom": 1.091}
{"bond": "C16-H43", "length_angstrom": 1.091}
{"bond": "C16-H44", "length_angstrom": 1.092}
{"bond": "C17-H45", "length_angstrom": 1.089}
{"bond": "C17-H46", "length_angstrom": 1.093}
{"bond": "C18-H47", "length_angstrom": 1.094}
{"bond": "N20-H48", "length_angstrom": 1.009}
{"bond": "N20-H49", "length_angstrom": 1.009}
{"bond": "C23-H50", "length_angstrom": 1.089}
{"bond": "C23-H51", "length_angstrom": 1.097}

{"angle": "C1-C2-C3", "value_degrees": 110.8}
{"angle": "C2-C3-S4", "value_degrees": 110.3}
{"angle": "C3-S4-O5", "value_degrees": 108.4}
{"angle": "C3-S4-O6", "value_degrees": 107.7}
{"angle": "C3-S4-C7", "value_degrees": 102.8}
{"angle": "O5-S4-O6", "value_degrees": 119.1}
{"angle": "O5-S4-C7", "value_degrees": 108.1}
{"angle": "O6-S4-C7", "value_degrees": 109.5}
{"angle": "S4-C7-C8", "value_degrees": 113.7}
{"angle": "C7-C8-C9", "value_degrees": 109.4}
{"angle": "C7-C8-N14", "value_degrees": 116.2}
{"angle": "C9-C8-N14", "value_degrees": 109.0}
{"angle": "C8-C9-C10", "value_degrees": 112.1}
{"angle": "C8-C9-S13", "value_degrees": 112.7}

**CCCS(=O)(=O)c1c(Cl)c(C(F)(F)F)cc(Br)c1C=O**

{"bond": "C1-C2", "length_angstrom": 1.523}
{"bond": "C2-C3", "length_angstrom": 1.521}
{"bond": "C3-S4", "length_angstrom": 1.769}
{"bond": "S4=O5", "length_angstrom": 1.428}
{"bond": "S4=O6", "length_angstrom": 1.436}
{"bond": "S4-C7", "length_angstrom": 1.795}
{"bond": "C7:C8", "length_angstrom": 1.399}
{"bond": "C8-Cl9", "length_angstrom": 1.720}
{"bond": "C8:C10", "length_angstrom": 1.398}
{"bond": "C10-C11", "length_angstrom": 1.512}
{"bond": "C11-F12", "length_angstrom": 1.336}
{"bond": "C11-F13", "length_angstrom": 1.334}
{"bond": "C11-F14", "length_angstrom": 1.332}
{"bond": "C10:C15", "length_angstrom": 1.387}
{"bond": "C15:C16", "length_angstrom": 1.386}
{"bond": "C16-Br17", "length_angstrom": 1.884}
{"bond": "C16:C18", "length_angstrom": 1.391}
{"bond": "C18-C19", "length_angstrom": 1.518}
{"bond": "C19=O20", "length_angstrom": 1.204}
{"bond": "C18:C7", "length_angstrom": 1.401}
{"bond": "C1-H21", "length_angstrom": 1.088}
{"bond": "C1-H22", "length_angstrom": 1.090}
{"bond": "C1-H23", "length_angstrom": 1.090}
{"bond": "C2-H24", "length_angstrom": 1.091}
{"bond": "C2-H25", "length_angstrom": 1.089}
{"bond": "C3-H26", "length_angstrom": 1.090}
{"bond": "C3-H27", "length_angstrom": 1.093}
{"bond": "C15-H28", "length_angstrom": 1.078}
{"bond": "C19-H29", "length_angstrom": 1.096}

{"angle": "C1-C2-C3", "value_degrees": 110.6}
{"angle": "C2-C3-S4", "value_degrees": 113.6}
{"angle": "C3-S4-O5", "value_degrees": 109.5}
{"angle": "C3-S4-O6", "value_degrees": 108.3}
{"angle": "C3-S4-C7", "value_degrees": 104.9}
{"angle": "O5-S4-O6", "value_degrees": 119.4}
{"angle": "O5-S4-C7", "value_degrees": 108.6}
{"angle": "O6-S4-C7", "value_degrees": 105.0}
{"angle": "S4-C7-C8", "value_degrees": 121.8}
{"angle": "S4-C7-C18", "value_degrees": 117.6}
{"angle": "C8-C7-C18", "value_degrees": 120.5}
{"angle": "C7-C8-Cl9", "value_degrees": 120.9}
{"angle": "C7-C8-C10", "value_degrees": 119.7}
{"angle": "Cl9-C8-C10", "value_degrees": 119.3}

**CCCSc1cc2nc3ncncc3nc2c(/C=N\O)n1**

{"bond": "C1-C2", "length_angstrom": 1.523}
{"bond": "C2-C3", "length_angstrom": 1.521}
{"bond": "C3-S4", "length_angstrom": 1.807}
{"bond": "S4-C5", "length_angstrom": 1.751}
{"bond": "C5:C6", "length_angstrom": 1.372}
{"bond": "C6:C7", "length_angstrom": 1.412}
{"bond": "C7:N8", "length_angstrom": 1.343}
{"bond": "N8:C9", "length_angstrom": 1.331}
{"bond": "C9:N10", "length_angstrom": 1.368}
{"bond": "N10:C11", "length_angstrom": 1.302}
{"bond": "C11:N12", "length_angstrom": 1.378}
{"bond": "N12:C13", "length_angstrom": 1.301}
{"bond": "C13:C14", "length_angstrom": 1.426}
{"bond": "C14:N15", "length_angstrom": 1.335}
{"bond": "N15:C16", "length_angstrom": 1.331}
{"bond": "C16:C17", "length_angstrom": 1.444}
{"bond": "C17-C18", "length_angstrom": 1.459}
{"bond": "C18=N19", "length_angstrom": 1.294}
{"bond": "N19-O20", "length_angstrom": 1.361}
{"bond": "C17:N21", "length_angstrom": 1.317}
{"bond": "N21:C5", "length_angstrom": 1.368}
{"bond": "C16:C7", "length_angstrom": 1.431}
{"bond": "C14:C9", "length_angstrom": 1.424}
{"bond": "C1-H22", "length_angstrom": 1.090}
{"bond": "C1-H23", "length_angstrom": 1.088}
{"bond": "C1-H24", "length_angstrom": 1.090}
{"bond": "C2-H25", "length_angstrom": 1.091}
{"bond": "C2-H26", "length_angstrom": 1.091}
{"bond": "C3-H27", "length_angstrom": 1.091}
{"bond": "C3-H28", "length_angstrom": 1.089}
{"bond": "C6-H29", "length_angstrom": 1.080}
{"bond": "C11-H30", "length_angstrom": 1.082}
{"bond": "C13-H31", "length_angstrom": 1.084}
{"bond": "C18-H32", "length_angstrom": 1.078}
{"bond": "O20-H33", "length_angstrom": 0.986}

{"angle": "C1-C2-C3", "value_degrees": 111.2}
{"angle": "C2-C3-S4", "value_degrees": 114.2}
{"angle": "C3-S4-C5", "value_degrees": 103.0}
{"angle": "S4-C5-C6", "value_degrees": 118.8}
{"angle": "S4-C5-N21", "value_degrees": 118.3}
{"angle": "C6-C5-N21", "value_degrees": 122.8}
{"angle": "C5-C6-C7", "value_degrees": 119.1}
{"angle": "C6-C7-N8", "value_degrees": 119.7}
{"angle": "C6-C7-C16", "value_degrees": 118.3}
{"angle": "N8-C7-C16", "value_degrees": 122.0}
{"angle": "C7-N8-C9", "value_degrees": 115.7}
{"angle": "N8-C9-N10", "value_degrees": 117.9}
{"angle": "N8-C9-C14", "value_degrees": 121.9}
{"angle": "N10-C9-C14", "value_degrees": 120.2}